Calculated proton affinities (isolated molecules, 298.15 K, ±0.02 eV):

O=[N+]([O-])C1CN(C(F)(F)F)CCO1

ion formed: atom; proton affinity (eV)
O=[N+]([O-])C1C[NH+](C(F)(F)F)CCO1: N; 8.530
O=[N+]([O-])C1CN(C(F)(F)F)CC[OH+]1: O; 7.644

CN(C)C1CCN(N(C)C)C1

CN(C)C1CC[NH+](N(C)C)C1: N; 10.190
CN(C)N1CCC([NH+](C)C)C1: N; 10.165
CN(C)C1CCN([NH+](C)C)C1: N; 9.966

C#CC(O)C(=O)OCC(C)(C)C

C#CC(O)C(=[OH+])OCC(C)(C)C: O; 8.777
C#CC(O)C(=O)[OH+]CC(C)(C)C: O; 8.042

COCC(=O)C=C(O)c1ccccc1

COCC(=[OH+])C=C(O)c1ccccc1: O; 9.311

CSN1CCC(N)CC1

CSN1CCC([NH3+])CC1: N; 9.645
C[SH+]N1CCC(N)CC1: S; 9.016

CC#CC(O)Cl

CC#CC([OH2+])Cl: O; 7.722

O=Cc1ccc(Cl)s1

[OH+]=Cc1ccc(Cl)s1: O; 8.773